## Isomers (calculated, isolated molecules, 298.15 K)

### C15H16N2O (±0.3 kcal/mol)

isomer,relative enthalpy (kcal/mol)
Nc1ccc(/C=C\[C@@H](O)c2ccc(N)cc2)cc1,2.0
Nc1ccc(/C=C/[C@@H](O)c2ccc(N)cc2)cc1,0.0

### C7H16OSi (±0.4 kcal/mol)

isomer,relative enthalpy (kcal/mol)
C[Si](C)(C)[C@@H]1C[C@H]1CO,14.7
CO/C=C(\C)[Si](C)(C)C,14.4
C=CC[C@@H](O)[Si](C)(C)C,12.3
C/C(=C\[Si](C)(C)C)CO,8.2
CC/C(O)=C\[Si](C)(C)C,0.0

### C13H25N5O4 (±0.3 kcal/mol)

isomer,relative enthalpy (kcal/mol)
CO[C@@H](Oc1nnnn1CC[C@@H]1CCCO1)N(O)C(C)(C)C,0.8
CO[C@@H](Oc1nnnn1CC[C@H]1CCCO1)N(O)C(C)(C)C,0.0

### C10H15N3O3 (±0.7 kcal/mol)

isomer,relative enthalpy (kcal/mol)
CC(C)[C@@](C)(CO)c1cnncc1[N+](=O)[O-],96.6
OCc1cnoc1/N=N/[C@@H]1CCCOCC1,79.2
C/C(=N/O)c1ncn(C(=O)O)c1C(C)(C)C,18.6
CC(=O)c1ncc(CCO)c(N(C)CO)n1,9.3
COc1cc(N)c(N(C)CC(N)=O)c(O)c1,0.0

### C7H13FO (±0.19 kcal/mol)

isomer,relative enthalpy (kcal/mol)
CC(C)(C)C/C(O)=C\F,3.4
CC(C)(C)C/C(O)=C/F,0.0

### C17H22N2S (±0.9 kcal/mol)

isomer,relative enthalpy (kcal/mol)
CN(CN(C)[C@@H]1CCc2sccc2C1)c1ccccc1,30.8
CSc1cccc(N(C)Cc2cc(C(C)C)ccn2)c1,18.9
c1cc(NC[C@@H]2CC[C@H]3CCC[C@@H]3C2)c2cnsc2c1,5.7
CS[C@@H]1CCC[C@H](CNc2nccc3ccccc23)C1,0.0

### C14H19ClFN3O4S (±0.3 kcal/mol)

isomer,relative enthalpy (kcal/mol)
CCO[C@@H](OC(=O)CCl)[C@@H]1C[C@H](/C=N\c2ncsn2)COC[C@@H]1F,1.5
CCO[C@@H](OC(=O)CCl)[C@@H]1C[C@@H](/C=N/c2ncsn2)COC[C@@H]1F,1.3
CCO[C@@H](OC(=O)CCl)[C@H]1C[C@@H](/C=N\c2ncsn2)COC[C@@H]1F,0.1
CCO[C@@H](OC(=O)CCl)[C@@H]1C[C@H](/C=N/c2ncsn2)COC[C@H]1F,0.0

### C10H16 (±0.2 kcal/mol)

isomer,relative enthalpy (kcal/mol)
C=CC(=C)[C@@H]1CCC[C@@H]1C,1.2
C=CC(=C)[C@@H]1CCC[C@H]1C,0.0